**Enthalpies of isomers (calculated, gas phase, 298.15 K, ±0.2 kcal/mol)**

C15H17N

isomer	relative enthalpy (kcal/mol)
C=C[C@H](N/C=C/C#CC)c1ccc(C)cc1	1.6
C=C[C@H](N/C=C\C#CC)c1ccc(C)cc1	0.0

C13H17NO2

isomer	relative enthalpy (kcal/mol)
Cc1ccc(COC(=O)/C=C\N(C)C)cc1	5.4
Cc1ccc(COC(=O)/C=C/N(C)C)cc1	0.0

C11H14O

isomer	relative enthalpy (kcal/mol)
COc1ccc([C@H]2C[C@H]2C)cc1	0.8
COc1ccc([C@H]2C[C@@H]2C)cc1	0.0

C13H12O

isomer	relative enthalpy (kcal/mol)
C#CC/C=C\C(=O)Cc1ccccc1	1.9
C#CC/C=C/C(=O)Cc1ccccc1	0.0